Enthalpies of homolysis, calculated (isolated molecules, 298.15 K, from a machine-learned potential, ±2 kJ/mol)

**FC(F)C1CC(F)C(Cl)C1**

| bond | radicals formed | enthalpy of homolysis (kJ/mol) |
| --- | --- | --- |
| C-F | fluorine atom, [F] + F[CH]C1CC(F)C(Cl)C1 | 510 |
| C-C | F[CH]F + FC1C[CH]CC1Cl | 391 |
| C-F | FC(F)C1C[CH]C(Cl)C1 + fluorine atom, [F] | 465 |
| C-Cl | FC1[CH]CC(C(F)F)C1 + chlorine atom, [Cl] | 348 |
| C-H | F[C](F)C1CC(F)C(Cl)C1 + hydrogen atom, [H] | 427 |
| C-H | FC(F)[C]1CC(F)C(Cl)C1 + hydrogen atom, [H] | 414 |
| C-H | FC(F)C1[CH]C(F)C(Cl)C1 + hydrogen atom, [H] | 417 |
| C-H | F[C]1CC(C(F)F)CC1Cl + hydrogen atom, [H] | 412 |
| C-H | FC1CC(C(F)F)C[C]1Cl + hydrogen atom, [H] | 403 |
| C-H | FC(F)C1[CH]C(Cl)C(F)C1 + hydrogen atom, [H] | 408 |

**C1COCNC2COCCC2C1**

| bond | radicals formed | enthalpy of homolysis (kJ/mol) |
| --- | --- | --- |
| C-H | [CH]1COCNC2COCCC2C1 + hydrogen atom, [H] | 397 |
| C-H | [CH]1CCC2CCOCC2NCO1 + hydrogen atom, [H] | 396 |
| C-H | [CH]1NC2COCCC2CCCO1 + hydrogen atom, [H] | 390 |
| N-H | C1COC[N]C2COCCC2C1 + hydrogen atom, [H] | 398 |
| C-H | C1COCN[C]2COCCC2C1 + hydrogen atom, [H] | 390 |
| C-H | [CH]1OCCC2CCCOCNC12 + hydrogen atom, [H] | 405 |
| C-H | [CH]1CC2CCCOCNC2CO1 + hydrogen atom, [H] | 399 |
| C-H | [CH]1COCC2NCOCCCC12 + hydrogen atom, [H] | 418 |
| C-H | C1COCNC2COCC[C]2C1 + hydrogen atom, [H] | 401 |
| C-H | [CH]1CCOCNC2COCCC12 + hydrogen atom, [H] | 405 |

**COC(=O)c1nc2ccc(C=O)cc2[nH]1**

| bond | radicals formed | enthalpy of homolysis (kJ/mol) |
| --- | --- | --- |
| C-O | methyl radical, [CH3] + [O]C(=O)c1nc2ccc(C=O)cc2[nH]1 | 381 |
| C-O | methoxy radical, C[O] + O=[C]c1nc2ccc(C=O)cc2[nH]1 | 429 |
| C-C | CO[C]=O + O=Cc1ccc2n[c][nH]c2c1 | 460 |
| C-C | COC(=O)c1nc2cc[c]cc2[nH]1 + formyl radical, [CH]=O | 418 |
| C-H | [CH2]OC(=O)c1nc2ccc(C=O)cc2[nH]1 + hydrogen atom, [H] | 417 |
| C-H | COC(=O)c1nc2[c]cc(C=O)cc2[nH]1 + hydrogen atom, [H] | 482 |
| C-H | COC(=O)c1nc2c[c]c(C=O)cc2[nH]1 + hydrogen atom, [H] | 476 |
| C-H | COC(=O)c1nc2ccc([C]=O)cc2[nH]1 + hydrogen atom, [H] | 381 |
| C-H | COC(=O)c1nc2ccc(C=O)[c]c2[nH]1 + hydrogen atom, [H] | 480 |
| N-H | COC(=O)C1=Nc2ccc(C=O)cc2[N]1 + hydrogen atom, [H] | 445 |

**CC(C)C1CCN(S(C)(=O)=O)CC1**

| bond | radicals formed | enthalpy of homolysis (kJ/mol) |
| --- | --- | --- |
| C-C | methyl radical, [CH3] + C[CH]C1CCN(S(C)(=O)=O)CC1 | 366 |
| C-C | isopropyl radical, C[CH]C + CS(=O)(=O)N1CC[CH]CC1 | 361 |
| N-S | CC(C)C1CC[N]CC1 + C[S](=O)=O | 305 |
| C-S | CC(C)C1CCN([S](=O)=O)CC1 + methyl radical, [CH3] | 307 |
| C-H | [CH2]C(C)C1CCN(S(C)(=O)=O)CC1 + hydrogen atom, [H] | 425 |
| C-H | C[C](C)C1CCN(S(C)(=O)=O)CC1 + hydrogen atom, [H] | 405 |
| C-H | CC(C)[C]1CCN(S(C)(=O)=O)CC1 + hydrogen atom, [H] | 412 |
| C-H | CC(C)C1[CH]CN(S(C)(=O)=O)CC1 + hydrogen atom, [H] | 421 |
| C-H | CC(C)C1C[CH]N(S(C)(=O)=O)CC1 + hydrogen atom, [H] | 395 |
| C-H | [CH2]S(=O)(=O)N1CCC(C(C)C)CC1 + hydrogen atom, [H] | 433 |

**Cc1nc(Sc2cnnc(S(C)(=O)=O)n2)c(O)s1**

| bond | radicals formed | enthalpy of homolysis (kJ/mol) |
| --- | --- | --- |
| C-C | methyl radical, [CH3] + CS(=O)(=O)c1nncc(Sc2n[c]sc2O)n1 | 435 |
| C-S | Cc1n[c]c(O)s1 + CS(=O)(=O)c1nncc([S])n1 | 414 |
| C-S | Cc1nc([S])c(O)s1 + CS(=O)(=O)c1n[c]cnn1 | 306 |
| C-S | Cc1nc(Sc2cnn[c]n2)c(O)s1 + C[S](=O)=O | 318 |
| C-S | Cc1nc(Sc2cnnc([S](=O)=O)n2)c(O)s1 + methyl radical, [CH3] | 318 |
| C-O | Cc1nc(Sc2cnnc(S(C)(=O)=O)n2)[c]s1 + hydroxyl radical, [OH] | 485 |
| C-H | [CH2]c1nc(Sc2cnnc(S(C)(=O)=O)n2)c(O)s1 + hydrogen atom, [H] | 372 |
| C-H | Cc1nc(Sc2[c]nnc(S(C)(=O)=O)n2)c(O)s1 + hydrogen atom, [H] | 456 |
| C-H | [CH2]S(=O)(=O)c1nncc(Sc2nc(C)sc2O)n1 + hydrogen atom, [H] | 440 |
| O-H | Cc1nc(Sc2cnnc(S(C)(=O)=O)n2)c([O])s1 + hydrogen atom, [H] | 319 |

**COc1cc(=O)[nH]c(=O)[nH]1**

| bond | radicals formed | enthalpy of homolysis (kJ/mol) |
| --- | --- | --- |
| C-O | methyl radical, [CH3] + [O]c1cc(=O)[nH]c(=O)[nH]1 | 257 |
| C-O | methoxy radical, C[O] + O=c1c[c][nH]c(=O)[nH]1 | 452 |
| C-H | [CH2]Oc1cc(=O)[nH]c(=O)[nH]1 + hydrogen atom, [H] | 421 |
| C-H | COc1[c]c(=O)[nH]c(=O)[nH]1 + hydrogen atom, [H] | 502 |
| N-H | COC1=CC(=O)[N]C(=O)N1 + hydrogen atom, [H] | 509 |
| N-H | COC1=CC(=O)NC(=O)[N]1 + hydrogen atom, [H] | 396 |

**O=C(O)CCCC(F)(F)F**

| bond | radicals formed | enthalpy of homolysis (kJ/mol) |
| --- | --- | --- |
| C-O | O=[C]CCCC(F)(F)F + hydroxyl radical, [OH] | 460 |
| C-C | O=[C]O + [CH2]CCC(F)(F)F | 390 |
| C-C | [CH2]C(=O)O + [CH2]CC(F)(F)F | 363 |
| C-C | [CH2]CC(=O)O + [CH2]C(F)(F)F | 389 |
| C-C | [CH2]CCC(=O)O + F[C](F)F | 425 |
| C-F | O=C(O)CCC[C](F)F + fluorine atom, [F] | 534 |
| O-H | [O]C(=O)CCCC(F)(F)F + hydrogen atom, [H] | 463 |
| C-H | O=C(O)[CH]CCC(F)(F)F + hydrogen atom, [H] | 397 |
| C-H | O=C(O)C[CH]CC(F)(F)F + hydrogen atom, [H] | 420 |
| C-H | O=C(O)CC[CH]C(F)(F)F + hydrogen atom, [H] | 427 |